Electron affinities of radicals, calculated (gas phase, 298.15 K, ±0.5 kcal/mol)

radical                     anion                        electron affinity (kcal/mol)
[CH2]C(=O)Oc1nc(CN)co1      [CH2-]C(=O)Oc1nc(CN)co1      58.2
CC(=O)Oc1nc(C[NH])co1       CC(=O)Oc1nc(C[NH-])co1       26.0
CC(C)N1CC[C](C(=O)O)CC1=O   CC(C)N1CC[C-](C(=O)O)CC1=O   43.3
CC(C)N1CCC(C([O])=O)CC1=O   CC(C)N1CCC(C(=O)[O-])CC1=O   86.7
CC(C)N1CCC(C(=O)O)[CH]C1=O  CC(C)N1CCC(C(=O)O)[CH-]C1=O  40.4
[NH]NC#Cn1ccnc1             [NH-]NC#Cn1ccnc1             30.6
N[N]C#Cn1ccnc1              N[N-]C#Cn1ccnc1              48.3
[CH2]C(=O)OC1COOC1          [CH2-]C(=O)OC1COOC1          48.9
CC(C)(C)CCc1cccc([S])c1     CC(C)(C)CCc1cccc([S-])c1     54.3